# Computed conformers (gas phase, atoms numbered as in the SMILES, hydrogens last, ±0.4 kJ/mol)

## C=C/C=C(/CC)C(=O)[N+](=O)[O-]

| conformer | shape | relative energy (kJ/mol) |
| --- | --- | --- |
| 1 | C1-C2-C3-C4 -180°; C3-C4-C5-C6 -103°; C3-C4-C7-O8 20°; C4-C7-N9-O10 -105° | 0.0 |
| 2 | C1-C2-C3-C4 -179°; C3-C4-C5-C6 1°; C3-C4-C7-O8 -6°; C4-C7-N9-O10 -89° | 0.8 |
| 3 | C1-C2-C3-C4 44°; C3-C4-C5-C6 -115°; C3-C4-C7-O8 -142°; C4-C7-N9-O10 -144° | 11.2 |
| 4 | C1-C2-C3-C4 -45°; C3-C4-C5-C6 -97°; C3-C4-C7-O8 148°; C4-C7-N9-O10 -41° | 13.9 |

## C=C/C=C(\CC)C(=O)[N+](=O)[O-]

| conformer | shape | relative energy (kJ/mol) |
| --- | --- | --- |
| 1 | C1-C2-C3-C4 -180°; C3-C4-C5-C6 -95°; C3-C4-C7-O8 179°; C4-C7-N9-O10 -89° | 0.0 |
| 2 | C1-C2-C3-C4 179°; C3-C4-C5-C6 -83°; C3-C4-C7-O8 -1°; C4-C7-N9-O10 -81° | 5.5 |

## CCO[C@]12CCCC[C@H]1C[C@H](C#CC(F)(F)F)C2

| conformer | shape | relative energy (kJ/mol) |
| --- | --- | --- |
| 1 | C1-C2-O3-C4 -171°; C2-O3-C4-C5 -57°; O3 on C4 equatorial; C18 on C4 axial; C10 on C9 equatorial | 0.0 |
| 2 | C1-C2-O3-C4 -168°; C2-O3-C4-C5 -61°; O3 on C4 axial; C18 on C4 equatorial; C10 on C9 axial | 4.2 |
| 3 | C1-C2-O3-C4 -170°; C2-O3-C4-C5 -60°; O3 on C4 axial; C18 on C4 equatorial; C10 on C9 axial | 4.3 |
| 4 | C1-C2-O3-C4 -168°; C2-O3-C4-C5 76°; O3 on C4 equatorial; C18 on C4 axial; C10 on C9 equatorial | 4.6 |
| 5 | C1-C2-O3-C4 -170°; C2-O3-C4-C5 -174°; O3 on C4 axial; C18 on C4 equatorial; C10 on C9 axial | 8.8 |

## CCO[C@]12CCCC[C@H]1C[C@@H](C#CC(F)(F)F)C2

| conformer | shape | relative energy (kJ/mol) |
| --- | --- | --- |
| 1 | C1-C2-O3-C4 -168°; C2-O3-C4-C5 -58°; O3 on C4 axial; C18 on C4 equatorial; C10 on C9 axial | 0.0 |
| 2 | C1-C2-O3-C4 -170°; C2-O3-C4-C5 -59°; O3 on C4 axial; C18 on C4 equatorial; C10 on C9 axial | 0.0 |
| 3 | C1-C2-O3-C4 167°; C2-O3-C4-C5 168°; O3 on C4 axial; C18 on C4 equatorial; C10 on C9 axial | 4.1 |
| 4 | C1-C2-O3-C4 123°; C2-O3-C4-C5 -68°; O3 on C4 axial; C18 on C4 equatorial; C10 on C9 axial | 6.3 |
| 5 | C1-C2-O3-C4 -168°; C2-O3-C4-C5 -174°; O3 on C4 axial; C18 on C4 equatorial; C10 on C9 axial | 6.6 |

## CCO[C@]12CCCC[C@@H]1C[C@H](C#CC(F)(F)F)C2

| conformer | shape | relative energy (kJ/mol) |
| --- | --- | --- |
| 1 | C1-C2-O3-C4 -170°; C2-O3-C4-C5 -58°; O3 on C4 axial; C18 on C4 equatorial; C10 on C9 equatorial | 0.0 |
| 2 | C1-C2-O3-C4 -176°; C2-O3-C4-C5 -62°; O3 on C4 axial; C18 on C4 equatorial; C10 on C9 equatorial | 0.0 |
| 3 | C1-C2-O3-C4 -173°; C2-O3-C4-C5 -60°; O3 on C4 axial; C18 on C4 equatorial; C10 on C9 equatorial | 0.0 |
| 4 | C1-C2-O3-C4 179°; C2-O3-C4-C5 -65°; O3 on C4 axial; C18 on C4 equatorial; C10 on C9 equatorial | 0.2 |
| 5 | C1-C2-O3-C4 -68°; C2-O3-C4-C5 -45°; O3 on C4 axial; C18 on C4 equatorial; C10 on C9 equatorial | 13.5 |

## CCO[C@]12CCCC[C@@H]1C[C@@H](C#CC(F)(F)F)C2

| conformer | shape | relative energy (kJ/mol) |
| --- | --- | --- |
| 1 | C1-C2-O3-C4 -170°; C2-O3-C4-C5 -56°; O3 on C4 axial; C18 on C4 equatorial; C10 on C9 equatorial | 0.0 |
| 2 | C1-C2-O3-C4 -172°; C2-O3-C4-C5 -56°; O3 on C4 axial; C18 on C4 equatorial; C10 on C9 equatorial | 0.1 |
| 3 | C1-C2-O3-C4 -169°; C2-O3-C4-C5 -56°; O3 on C4 axial; C18 on C4 equatorial; C10 on C9 equatorial | 0.1 |
| 4 | C1-C2-O3-C4 -69°; C2-O3-C4-C5 -43°; O3 on C4 axial; C18 on C4 equatorial; C10 on C9 equatorial | 12.2 |